## Enthalpies of isomers of C7H10O5S (computed, isolated molecules, 298.15 K, machine-learned potential, ±0.2 kcal/mol)

isomer: relative enthalpy (kcal/mol)
COC(=O)[C@H](C=O)/C=C\S(C)(=O)=O: 0.0
COC(=O)[C@H](C=O)/C=C/S(C)(=O)=O: 1.8